Electron affinities of radicals, computed (gas phase, 298.15 K, ±0.5 kcal/mol)

| radical | anion | electron affinity (kcal/mol) |
| --- | --- | --- |
| [C]#CCC(C)CC(C)C | [C-]#CCC(C)CC(C)C | 68.4 |
| [C]#CCC(C)CC1CC1 | [C-]#CCC(C)CC1CC1 | 68.9 |
| [C]#CCC(C)CC=C | [C-]#CCC(C)CC=C | 68.7 |
| [C]#CCC(C)CCC | [C-]#CCC(C)CCC | 67.9 |
| [C]#CCC(C)CCl | [C-]#CCC(C)CCl | 72.4 |
| [C]#CCC(C)CN(C)C | [C-]#CCC(C)CN(C)C | 66.8 |
| C=CCC(C)[CH]C(=O)O | C=CCC(C)[CH-]C(=O)O | 42.1 |
| C=CCC(C)CC([O])=O | C=CCC(C)CC(=O)[O-] | 79.5 |
| C=CCC(C)[CH]C(N)=O | C=CCC(C)[CH-]C(N)=O | 37.2 |
| C=CCC(C)CC([NH])=O | C=CCC(C)CC([NH-])=O | 67.5 |
| C=CCC(C)CC[NH] | C=CCC(C)CC[NH-] | 20.4 |